Bond lengths and angles of O=S(=O)(Cc1ccnnc1C(F)(F)F)[C@H]1CCC[C@H]2OCC[C@H]21, calculated (isolated molecules, atoms numbered as in the SMILES, hydrogens last):

bond	length (Å)
O1=S2	1.434
S2=O3	1.437
S2-C4	1.801
C4-C5	1.499
C5:C6	1.382
C6:C7	1.391
C7:N8	1.330
N8:N9	1.328
N9:C10	1.326
C10-C11	1.515
C11-F12	1.341
C11-F13	1.349
C11-F14	1.315
S2-C15	1.792
C15-C16	1.526
C16-C17	1.526
C17-C18	1.523
C18-C19	1.523
C19-O20	1.417
O20-C21	1.434
C21-C22	1.536
C22-C23	1.532
C10:C5	1.403
C23-C15	1.533
C23-C19	1.531
C4-H24	1.085
C4-H25	1.091
C6-H26	1.080
C7-H27	1.081
C15-H28	1.093
C16-H29	1.089
C16-H30	1.091
C17-H31	1.094
C17-H32	1.090
C18-H33	1.090
C18-H34	1.093
C19-H35	1.092
C21-H36	1.091
C21-H37	1.088
C22-H38	1.087
C22-H39	1.089
C23-H40	1.090

angle	value (degrees)
O1-S2-O3	119.8
O1-S2-C4	104.6
O1-S2-C15	108.2
O3-S2-C4	107.7
O3-S2-C15	109.2
C4-S2-C15	106.5
S2-C4-C5	115.8
C4-C5-C6	120.8
C4-C5-C10	124.3
C6-C5-C10	114.9
C5-C6-C7	118.1
C6-C7-N8	123.9
C7-N8-N9	118.6
N8-N9-C10	120.0